**Calculated enthalpies of isomers (gas phase, 298.15 K)**

**C9H8ClF3N2O3 (±0.012 eV)**

isomer: ΔH relative to the lowest isomer listed (eV)
ON[C@H](O)O/N=C/c1ccc(C(F)(F)F)c(Cl)c1: 0.000
ON[C@H](O)O/N=C\c1ccc(C(F)(F)F)c(Cl)c1: 0.076

**C6H13NO (±0.008 eV)**

N[C@H]1CCC[C@@H](O)C1: 0.000
N[C@H]1CCC[C@H](O)C1: 0.091

**C11H13N3O2 (±0.03 eV)**

COC(=O)n1cnc2ccc(N(C)C)cc21: 0.000
CNc1cnc2cnc(OC)c(OC)c2c1: 1.041

**C15H18N2O6S (±0.015 eV)**

O=C[C@H]1CCCCC[C@H](C(=O)OC(=O)O[C@@H]2Cc3nonc3S2)C1: 0.000
O=C[C@H]1CCCCC[C@H](C(=O)OC(=O)O[C@H]2Cc3nonc3S2)C1: 0.011
O=C[C@H]1CCCCC[C@@H](C(=O)OC(=O)O[C@@H]2Cc3nonc3S2)C1: 0.027
O=C[C@H]1CCCCC[C@@H](C(=O)OC(=O)O[C@H]2Cc3nonc3S2)C1: 0.065

**C7H7F3O4 (±0.03 eV)**

O=C(O)C/C(O)=C/C(=O)CC(F)(F)F: 0.000
COC(=O)[C@H](C=O)/C=C\OC(F)(F)F: 1.465

**C5H8ClNO2 (±0.018 eV)**

NC(=O)/C=C(\O)CCCl: 0.000
CC(=O)CC(=O)NCCl: 0.217
C=C(C)N(CCl)C(=O)O: 0.493
NC(=O)/C=C/[C@H](O)CCl: 0.649
O=CN1CCO[C@H](Cl)C1: 0.833
O=C(O)N(CCl)C1CC1: 0.863
O=C1C[C@H](O)CCN1Cl: 1.432
O=C(CCl)NC[C@H]1CO1: 1.538
COC(=O)N1C[C@H]1CCl: 1.565
CO/C(CC=O)=N/CCl: 1.634
N#CCCOCOCCl: 1.654
CON1C[C@H](Cl)CC1=O: 2.263

**C12H12N6O2S (±0.013 eV)**

CSc1nc(/N=C/c2cccnc2N)nc(C)c1[N+](=O)[O-]: 0.000
CSc1nc(/N=C\c2cccnc2N)nc(C)c1[N+](=O)[O-]: 0.399

**C10H15F2N5OS (±0.013 eV)**

CN(c1nc(C(F)F)cnc1S)[C@H]1CC[C@@H](NN)O1: 0.000
CN(c1nc(C(F)F)cnc1S)[C@H]1CC[C@H](NN)O1: 0.066